# Effects of one substituent, calculated (isolated molecules, 298.15 K, machine-learned potential, ±2 kJ/mol)

## Bond dissociation enthalpy

substituent: molecule, product, bond dissociation enthalpy (kJ/mol)
- methylthio: CSCNC(=O)c1cccc(C(N)=O)c1, CSC[N]C(=O)c1cccc(C(N)=O)c1 + [H], 442.2
- tert-butyl: CC(C)(C)CNC(=O)c1cccc(C(N)=O)c1, CC(C)(C)C[N]C(=O)c1cccc(C(N)=O)c1 + [H], 443.0
- H: CNC(=O)c1cccc(C(N)=O)c1, C[N]C(=O)c1cccc(C(N)=O)c1 + [H], 443.8
- mercapto: NC(=O)c1cccc(C(=O)NCS)c1, NC(=O)c1cccc(C(=O)[N]CS)c1 + [H], 444.2
- hydroxymethyl: NC(=O)c1cccc(C(=O)NCCO)c1, NC(=O)c1cccc(C(=O)[N]CCO)c1 + [H], 444.3
- dimethylamino: CN(C)CNC(=O)c1cccc(C(N)=O)c1, CN(C)C[N]C(=O)c1cccc(C(N)=O)c1 + [H], 445.1
- ethyl: CCCNC(=O)c1cccc(C(N)=O)c1, CCC[N]C(=O)c1cccc(C(N)=O)c1 + [H], 445.2
- methyl: CCNC(=O)c1cccc(C(N)=O)c1, CC[N]C(=O)c1cccc(C(N)=O)c1 + [H], 445.2
- isopropyl: CC(C)CNC(=O)c1cccc(C(N)=O)c1, CC(C)C[N]C(=O)c1cccc(C(N)=O)c1 + [H], 445.3
- vinyl: C=CCNC(=O)c1cccc(C(N)=O)c1, C=CC[N]C(=O)c1cccc(C(N)=O)c1 + [H], 445.3
- cyclopropyl: NC(=O)c1cccc(C(=O)NCC2CC2)c1, NC(=O)c1cccc(C(=O)[N]CC2CC2)c1 + [H], 446.9
- acetoxy: CC(=O)OCNC(=O)c1cccc(C(N)=O)c1, CC(=O)OC[N]C(=O)c1cccc(C(N)=O)c1 + [H], 447.0
- amino: NCNC(=O)c1cccc(C(N)=O)c1, NC[N]C(=O)c1cccc(C(N)=O)c1 + [H], 447.2
- bromo: NC(=O)c1cccc(C(=O)NCBr)c1, NC(=O)c1cccc(C(=O)[N]CBr)c1 + [H], 448.7
- carbamoyl: NC(=O)CNC(=O)c1cccc(C(N)=O)c1, NC(=O)C[N]C(=O)c1cccc(C(N)=O)c1 + [H], 449.0
- ethynyl: C#CCNC(=O)c1cccc(C(N)=O)c1, C#CC[N]C(=O)c1cccc(C(N)=O)c1 + [H], 449.1
- cyano: N#CCNC(=O)c1cccc(C(N)=O)c1, N#CC[N]C(=O)c1cccc(C(N)=O)c1 + [H], 449.5
- methoxy: COCNC(=O)c1cccc(C(N)=O)c1, COC[N]C(=O)c1cccc(C(N)=O)c1 + [H], 449.7
- trifluoromethyl: NC(=O)c1cccc(C(=O)NCC(F)(F)F)c1, NC(=O)c1cccc(C(=O)[N]CC(F)(F)F)c1 + [H], 449.9
- aminomethyl: NCCNC(=O)c1cccc(C(N)=O)c1, NCC[N]C(=O)c1cccc(C(N)=O)c1 + [H], 451.3
- fluoro: NC(=O)c1cccc(C(=O)NCF)c1, NC(=O)c1cccc(C(=O)[N]CF)c1 + [H], 452.5
- hydroxy: NC(=O)c1cccc(C(=O)NCO)c1, NC(=O)c1cccc(C(=O)[N]CO)c1 + [H], 453.2
- carboxy: NC(=O)c1cccc(C(=O)NCC(=O)O)c1, NC(=O)c1cccc(C(=O)[N]CC(=O)O)c1 + [H], 454.5
- acetyl: CC(=O)CNC(=O)c1cccc(C(N)=O)c1, CC(=O)C[N]C(=O)c1cccc(C(N)=O)c1 + [H], 454.8
- methoxycarbonyl: COC(=O)CNC(=O)c1cccc(C(N)=O)c1, COC(=O)C[N]C(=O)c1cccc(C(N)=O)c1 + [H], 456.1
- methylsulfonyl: CS(=O)(=O)CNC(=O)c1cccc(C(N)=O)c1, CS(=O)(=O)C[N]C(=O)c1cccc(C(N)=O)c1 + [H], 456.2
- formyl: NC(=O)c1cccc(C(=O)NCC=O)c1, NC(=O)c1cccc(C(=O)[N]CC=O)c1 + [H], 456.5
- acetamido: CC(=O)NCNC(=O)c1cccc(C(N)=O)c1, CC(=O)NC[N]C(=O)c1cccc(C(N)=O)c1 + [H], 456.8
- chloro: NC(=O)c1cccc(C(=O)NCCl)c1, NC(=O)c1cccc(C(=O)[N]CCl)c1 + [H], 457.1
- nitro: NC(=O)c1cccc(C(=O)NC[N+](=O)[O-])c1, NC(=O)c1cccc(C(=O)[N]C[N+](=O)[O-])c1 + [H], 459.0

- dimethylamino: C#Cc1ccc2ccc(N(C)C)cc2n1, C#Cc1ccc2c[c]c(N(C)C)cc2n1 + [H], 464.4
- tert-butyl: C#Cc1ccc2ccc(C(C)(C)C)cc2n1, C#Cc1ccc2c[c]c(C(C)(C)C)cc2n1 + [H], 466.9
- isopropyl: C#Cc1ccc2ccc(C(C)C)cc2n1, C#Cc1ccc2c[c]c(C(C)C)cc2n1 + [H], 469.6
- cyclopropyl: C#Cc1ccc2ccc(C3CC3)cc2n1, C#Cc1ccc2c[c]c(C3CC3)cc2n1 + [H], 469.8
- vinyl: C#Cc1ccc2ccc(C=C)cc2n1, C#Cc1ccc2c[c]c(C=C)cc2n1 + [H], 470.3
- carbamoyl: C#Cc1ccc2ccc(C(N)=O)cc2n1, C#Cc1ccc2c[c]c(C(N)=O)cc2n1 + [H], 470.9
- phenyl: C#Cc1ccc2ccc(-c3ccccc3)cc2n1, C#Cc1ccc2c[c]c(-c3ccccc3)cc2n1 + [H], 471.6
- ethyl: C#Cc1ccc2ccc(CC)cc2n1, C#Cc1ccc2c[c]c(CC)cc2n1 + [H], 471.7
- methyl: C#Cc1ccc2ccc(C)cc2n1, C#Cc1ccc2c[c]c(C)cc2n1 + [H], 472.1
- aminomethyl: C#Cc1ccc2ccc(CN)cc2n1, C#Cc1ccc2c[c]c(CN)cc2n1 + [H], 473.1
- H: C#Cc1ccc2ccccc2n1, C#Cc1ccc2c[c]ccc2n1 + [H], 473.1
- acetamido: C#Cc1ccc2ccc(NC(C)=O)cc2n1, C#Cc1ccc2c[c]c(NC(C)=O)cc2n1 + [H], 474.2
- amino: C#Cc1ccc2ccc(N)cc2n1, C#Cc1ccc2c[c]c(N)cc2n1 + [H], 474.3
- mercapto: C#Cc1ccc2ccc(S)cc2n1, C#Cc1ccc2c[c]c(S)cc2n1 + [H], 474.6
- methylthio: C#Cc1ccc2ccc(SC)cc2n1, C#Cc1ccc2c[c]c(SC)cc2n1 + [H], 475.5
- acetyl: C#Cc1ccc2ccc(C(C)=O)cc2n1, C#Cc1ccc2c[c]c(C(C)=O)cc2n1 + [H], 475.7
- hydroxymethyl: C#Cc1ccc2ccc(CO)cc2n1, C#Cc1ccc2c[c]c(CO)cc2n1 + [H], 476.2
- acetoxy: C#Cc1ccc2ccc(OC(C)=O)cc2n1, C#Cc1ccc2c[c]c(OC(C)=O)cc2n1 + [H], 477.7
- ethynyl: C#Cc1ccc2ccc(C#C)nc2c1, C#Cc1[c]cc2ccc(C#C)nc2c1 + [H], 478.4
- bromo: C#Cc1ccc2ccc(Br)cc2n1, C#Cc1ccc2c[c]c(Br)cc2n1 + [H], 478.8
- hydroxy: C#Cc1ccc2ccc(O)cc2n1, C#Cc1ccc2c[c]c(O)cc2n1 + [H], 478.9
- trifluoromethyl: C#Cc1ccc2ccc(C(F)(F)F)cc2n1, C#Cc1ccc2c[c]c(C(F)(F)F)cc2n1 + [H], 479.3
- methoxycarbonyl: C#Cc1ccc2ccc(C(=O)OC)cc2n1, C#Cc1ccc2c[c]c(C(=O)OC)cc2n1 + [H], 479.4
- methoxy: C#Cc1ccc2ccc(OC)cc2n1, C#Cc1ccc2c[c]c(OC)cc2n1 + [H], 480.0
- carboxy: C#Cc1ccc2ccc(C(=O)O)cc2n1, C#Cc1ccc2c[c]c(C(=O)O)cc2n1 + [H], 480.3
- methylsulfonyl: C#Cc1ccc2ccc(S(C)(=O)=O)cc2n1, C#Cc1ccc2c[c]c(S(C)(=O)=O)cc2n1 + [H], 480.3
- chloro: C#Cc1ccc2ccc(Cl)cc2n1, C#Cc1ccc2c[c]c(Cl)cc2n1 + [H], 480.4
- cyano: C#Cc1ccc2ccc(C#N)cc2n1, C#Cc1ccc2c[c]c(C#N)cc2n1 + [H], 481.1
- formyl: C#Cc1ccc2ccc(C=O)cc2n1, C#Cc1ccc2c[c]c(C=O)cc2n1 + [H], 481.8
- fluoro: C#Cc1ccc2ccc(F)cc2n1, C#Cc1ccc2c[c]c(F)cc2n1 + [H], 483.1
- nitro: C#Cc1ccc2ccc([N+](=O)[O-])cc2n1, C#Cc1ccc2c[c]c([N+](=O)[O-])cc2n1 + [H], 484.9

## Deprotonation enthalpy

substituent: molecule, product, deprotonation enthalpy (kJ/mol)
- hydroxymethyl: NC(C(=O)OCCO)C1CC1, [NH-]C(C(=O)OCCO)C1CC1, 1535.4
- methylsulfonyl: CS(=O)(=O)COC(=O)C(N)C1CC1, CS(=O)(=O)COC(=O)C([NH-])C1CC1, 1536.7
- acetyl: CC(=O)COC(=O)C(N)C1CC1, CC(=O)COC(=O)C([NH-])C1CC1, 1570.5
- cyano: N#CCOC(=O)C(N)C1CC1, N#CCOC(=O)C([NH-])C1CC1, 1571.6
- formyl: NC(C(=O)OCC=O)C1CC1, [NH-]C(C(=O)OCC=O)C1CC1, 1575.3
- bromo: NC(C(=O)OCBr)C1CC1, [NH-]C(C(=O)OCBr)C1CC1, 1579.6
- trifluoromethyl: NC(C(=O)OCC(F)(F)F)C1CC1, [NH-]C(C(=O)OCC(F)(F)F)C1CC1, 1580.8
- methylthio: CSCOC(=O)C(N)C1CC1, CSCOC(=O)C([NH-])C1CC1, 1580.9
- acetamido: CC(=O)NCOC(=O)C(N)C1CC1, CC(=O)NCOC(=O)C([NH-])C1CC1, 1585.1
- nitro: NC(C(=O)OC[N+](=O)[O-])C1CC1, [NH-]C(C(=O)OC[N+](=O)[O-])C1CC1, 1588.7
- chloro: NC(C(=O)OCCl)C1CC1, [NH-]C(C(=O)OCCl)C1CC1, 1589.1
- amino: NCOC(=O)C(N)C1CC1, [NH-]C(C(=O)OCN)C1CC1, 1589.1
- fluoro: NC(C(=O)OCF)C1CC1, [NH-]C(C(=O)OCF)C1CC1, 1589.6
- mercapto: NC(C(=O)OCS)C1CC1, [NH-]C(C(=O)OCS)C1CC1, 1592.7
- phenyl: NC(C(=O)OCc1ccccc1)C1CC1, [NH-]C(C(=O)OCc1ccccc1)C1CC1, 1592.9
- hydroxy: NC(C(=O)OCO)C1CC1, [NH-]C(C(=O)OCO)C1CC1, 1594.2
- methoxycarbonyl: COC(=O)COC(=O)C(N)C1CC1, COC(=O)COC(=O)C([NH-])C1CC1, 1596.0
- ethynyl: C#CCOC(=O)C(N)C1CC1, C#CCOC(=O)C([NH-])C1CC1, 1597.1
- carboxy: NC(C(=O)OCC(=O)O)C1CC1, [NH-]C(C(=O)OCC(=O)O)C1CC1, 1597.5
- dimethylamino: CN(C)COC(=O)C(N)C1CC1, CN(C)COC(=O)C([NH-])C1CC1, 1598.2
- isopropyl: CC(C)COC(=O)C(N)C1CC1, CC(C)COC(=O)C([NH-])C1CC1, 1602.6
- tert-butyl: CC(C)(C)COC(=O)C(N)C1CC1, CC(C)(C)COC(=O)C([NH-])C1CC1, 1603.8
- benzyl: NC(C(=O)OCCc1ccccc1)C1CC1, [NH-]C(C(=O)OCCc1ccccc1)C1CC1, 1605.3
- vinyl: C=CCOC(=O)C(N)C1CC1, C=CCOC(=O)C([NH-])C1CC1, 1605.6
- acetoxy: CC(=O)OCOC(=O)C(N)C1CC1, CC(=O)OCOC(=O)C([NH-])C1CC1, 1606.0
- methoxy: COCOC(=O)C(N)C1CC1, COCOC(=O)C([NH-])C1CC1, 1606.0
- cyclopropyl: NC(C(=O)OCC1CC1)C1CC1, [NH-]C(C(=O)OCC1CC1)C1CC1, 1606.3
- ethyl: CCCOC(=O)C(N)C1CC1, CCCOC(=O)C([NH-])C1CC1, 1610.9
- methyl: CCOC(=O)C(N)C1CC1, CCOC(=O)C([NH-])C1CC1, 1612.8
- H: COC(=O)C(N)C1CC1, COC(=O)C([NH-])C1CC1, 1612.8
- aminomethyl: NCCOC(=O)C(N)C1CC1, [NH-]C(C(=O)OCCN)C1CC1, 1614.8